# Conformers (calculated, isolated molecules, atoms numbered as in the SMILES, hydrogens last, from a machine-learned potential, ±0.1 kcal/mol)

## CC(=O)c1cccc(NCCl)c1

conformer: shape | ΔE (kcal/mol)
1: C1-C2-C4-C5 1°; C7-C8-N9-C10 -11°; C8-N9-C10-Cl11 -67° | 0.00
2: C1-C2-C4-C5 -2°; C7-C8-N9-C10 169°; C8-N9-C10-Cl11 -68° | 0.21
3: C1-C2-C4-C5 -179°; C7-C8-N9-C10 173°; C8-N9-C10-Cl11 -68° | 0.35

## CC(=O)c1cccc(NCS)c1

1: C1-C2-C4-C5 3°; C7-C8-N9-C10 160°; C8-N9-C10-S11 -68°; N9-C10-S11-H22 68° | 0.00
2: C1-C2-C4-C5 180°; C7-C8-N9-C10 157°; C8-N9-C10-S11 -67°; N9-C10-S11-H22 62° | 0.85
3: C1-C2-C4-C5 -178°; C7-C8-N9-C10 25°; C8-N9-C10-S11 68°; N9-C10-S11-H22 -63° | 0.93
4: C1-C2-C4-C5 -2°; C7-C8-N9-C10 163°; C8-N9-C10-S11 -64°; N9-C10-S11-H22 -76° | 1.18
5: C1-C2-C4-C5 -1°; C7-C8-N9-C10 -166°; C8-N9-C10-S11 172°; N9-C10-S11-H22 67° | 1.68

## CC(C)(C)CNc1cccc(C(F)(F)F)c1

1: C1-C2-C5-N6 179°; C2-C5-N6-C7 178°; C5-N6-C7-C8 -167°; C10-C11-C12-F13 149° | 0.00
2: C1-C2-C5-N6 179°; C2-C5-N6-C7 110°; C5-N6-C7-C8 162°; C10-C11-C12-F13 36° | 0.09
3: C1-C2-C5-N6 -63°; C2-C5-N6-C7 179°; C5-N6-C7-C8 15°; C10-C11-C12-F13 -151° | 0.16
4: C1-C2-C5-N6 62°; C2-C5-N6-C7 -88°; C5-N6-C7-C8 165°; C10-C11-C12-F13 19° | 0.32
5: C1-C2-C5-N6 -180°; C2-C5-N6-C7 -113°; C5-N6-C7-C8 23°; C10-C11-C12-F13 -99° | 0.33

## CC(C)(C)CNc1cccc(C2CC2)c1

1: C1-C2-C5-N6 63°; C2-C5-N6-C7 -178°; C5-N6-C7-C8 -16°; C10-C11-C12-C13 -35° | 0.00
2: C1-C2-C5-N6 -60°; C2-C5-N6-C7 -179°; C5-N6-C7-C8 -17°; C10-C11-C12-C13 -143° | 0.11
3: C1-C2-C5-N6 -179°; C2-C5-N6-C7 -116°; C5-N6-C7-C8 27°; C10-C11-C12-C13 33° | 0.16
4: C1-C2-C5-N6 62°; C2-C5-N6-C7 -83°; C5-N6-C7-C8 -28°; C10-C11-C12-C13 144° | 0.56
5: C1-C2-C5-N6 -179°; C2-C5-N6-C7 -178°; C5-N6-C7-C8 166°; C10-C11-C12-C13 -54° | 0.96

## CC(C)(C)CNc1cccc(N)c1

1: C1-C2-C5-N6 178°; C2-C5-N6-C7 177°; C5-N6-C7-C8 -164°; C10-C11-N12-H29 -155° | 0.00
2: C1-C2-C5-N6 179°; C2-C5-N6-C7 178°; C5-N6-C7-C8 17°; C10-C11-N12-H29 27° | 0.10
3: C1-C2-C5-N6 179°; C2-C5-N6-C7 115°; C5-N6-C7-C8 155°; C10-C11-N12-H29 155° | 0.11
4: C1-C2-C5-N6 62°; C2-C5-N6-C7 -87°; C5-N6-C7-C8 -20°; C10-C11-N12-H29 -155° | 0.54
5: C1-C2-C5-N6 -178°; C2-C5-N6-C7 -88°; C5-N6-C7-C8 164°; C10-C11-N12-H29 -26° | 0.54

## CC(C)(C)CNc1ccccc1

1: C1-C2-C5-N6 -61°; C2-C5-N6-C7 177°; C5-N6-C7-C8 -164° | 0.00
2: C1-C2-C5-N6 -61°; C2-C5-N6-C7 115°; C5-N6-C7-C8 -26° | 0.18
3: C1-C2-C5-N6 -178°; C2-C5-N6-C7 -87°; C5-N6-C7-C8 163° | 0.53